Geometry, calculated (gas phase, Å, at the energy minimum):

COc1[nH]cnc1C(=O)NC[C@H](C)C[C@H]1CCNCC[C@H]1NO, C15H27N5O3

50
COc1[nH]cnc1C(=O)NC[C@H](C)C[C@H]1CCNCC[C@H]1NO C15H27N5O3
H 5.917 3.811 1.022
C 5.151 3.097 0.742
H -0.385 0.773 0.546
H -1.225 -1.134 3.701
H 3.115 4.492 -2.251
H -0.591 -2.415 2.669
H 0.190 -1.761 -2.045
H 4.674 2.659 1.612
O -0.584 0.026 -1.981
H -2.632 -3.293 -0.628
C 2.521 1.997 -0.403
N 1.983 -0.120 0.513
H -4.915 -2.170 -1.824
C -4.199 -0.966 -0.364
H 0.108 0.691 -1.803
H 2.271 -1.059 2.340
C -2.988 -0.098 -0.036
H 0.529 0.421 2.821
C -0.331 -1.493 3.192
H -2.699 0.492 -0.904
H 1.342 -1.961 1.148
H -3.296 0.606 0.739
N -0.057 -1.120 -1.295
C 2.515 1.091 0.768
N -4.220 -1.442 -1.745
O 2.939 1.434 1.869
H -0.476 -2.495 0.117
H -4.234 -1.789 0.365
H -5.109 -0.382 -0.216
C 0.215 -0.444 2.231
H 0.410 -1.743 3.952
H -2.204 -1.553 1.280
C -0.853 0.099 1.267
C 3.237 3.151 -0.631
N 1.630 1.810 -1.457
H -3.201 -2.596 -3.106
C 1.499 -0.972 1.577
C -2.951 -1.930 -2.281
H -2.402 -1.094 -2.711
N 2.770 3.655 -1.817
H -1.504 0.731 1.877
H 1.253 2.995 -3.179
H 1.515 -0.268 -0.374
C 1.800 2.817 -2.270
H 5.580 2.313 0.118
C -1.783 -0.874 0.529
C -1.081 -1.799 -0.475
C -2.034 -2.672 -1.302
O 4.197 3.848 -0.025
H -1.409 -3.366 -1.874

Rotational constants (GHz): 0.467, 0.148, 0.125

COc1[nH]cnc1C(=O)NC[C@H](C)C[C@H]1CCNCC[C@@H]1NO, C15H27N5O3

50
COc1[nH]cnc1C(=O)NC[C@H](C)C[C@H]1CCNCC[C@@H]1NO C15H27N5O3
H 0.336 1.311 -0.186
H -5.420 -0.260 0.800
H 6.237 -4.223 -0.149
H -2.974 0.166 -0.922
O -2.609 1.602 -2.190
N 5.006 -1.901 -3.444
C -0.463 1.024 1.788
H 2.244 0.741 2.130
C 5.320 -3.811 -0.555
C 3.512 -1.627 -1.869
H 4.798 -4.568 -1.140
O 5.735 -2.740 -1.419
C -4.834 1.596 0.224
C 2.761 -1.531 -0.602
H 4.676 -3.428 0.231
H -4.323 -0.565 2.728
H 3.855 -0.942 -4.977
H -2.888 2.053 2.817
H -1.481 2.445 0.019
N -2.214 0.832 -1.035
H -5.087 1.371 -0.813
N -4.602 0.325 0.898
H -4.997 1.057 2.861
C 3.916 -1.257 -3.950
H -5.679 2.153 0.654
C 0.602 0.763 0.723
H 2.740 1.047 0.470
H -1.863 1.484 -2.780
H -2.422 0.486 3.411
C 4.765 -2.143 -2.118
O 3.222 -1.892 0.477
H 1.943 2.322 1.396
C -2.275 1.703 0.143
C -3.589 2.479 0.259
H -3.565 3.071 1.174
H 5.849 -2.163 -3.923
C 1.963 1.248 1.206
C 0.649 -0.720 0.360
N 2.999 -1.086 -3.039
C -2.851 0.998 2.548
H -0.361 2.057 2.138
H 1.012 -1.301 1.208
N 1.532 -0.995 -0.752
H -3.647 3.188 -0.565
C -4.268 0.442 2.314
H 1.282 -0.700 -1.682
C -1.916 0.804 1.356
H -0.347 -1.072 0.094
H -2.032 -0.233 1.030
H -0.248 0.387 2.653

Rotational constants (GHz): 0.573, 0.098, 0.090

COc1[nH]cnc1CN, C5H9N3O

18
COc1[nH]cnc1CN C5H9N3O
H -0.094 -2.435 0.560
H 2.117 1.111 -0.870
H 0.822 -1.763 -0.820
O -1.196 -1.282 -0.761
N -0.535 1.918 0.705
H -2.981 0.562 -0.794
C -1.747 1.976 0.224
C -1.049 -0.058 -0.225
H -0.355 -3.083 -1.073
N 2.203 0.234 -0.371
H -2.405 2.826 0.263
H 1.646 1.017 1.554
C -0.128 -2.190 -0.501
H 3.171 0.160 -0.083
C 1.332 0.277 0.814
H 1.378 -0.701 1.292
N -2.111 0.794 -0.352
C -0.066 0.637 0.439

Rotational constants (GHz): 2.121, 1.707, 1.024

COc1[nH]cnc1COc1ccc([N+](=O)[O-])c(C)n1, C11H12N4O4

31
COc1[nH]cnc1COc1ccc([N+](=O)[O-])c(C)n1 C11H12N4O4
H 1.760 -1.312 1.052
H -2.484 -1.864 2.674
H -0.138 -2.165 -2.502
O -0.733 0.733 -4.995
H -3.433 0.400 3.414
H 0.468 -2.093 -0.832
H 1.639 -2.959 1.715
C -0.719 -0.826 2.179
N -0.062 0.080 -4.206
C 0.406 -0.213 -1.775
H -0.431 2.572 -3.524
N -1.999 -0.987 2.631
C -0.148 1.970 -2.674
C -0.005 2.504 -1.422
H 1.630 0.684 1.723
C 0.360 1.628 -0.386
C 0.584 -1.699 -1.838
O 0.518 2.180 0.818
H 1.007 2.003 2.737
H 1.636 -1.562 2.819
O -0.093 -1.932 1.741
C 0.767 1.306 1.940
C 1.328 -1.927 1.839
O 0.509 -0.966 -4.485
N 0.549 0.330 -0.550
N -1.530 1.158 2.855
C -0.428 0.510 2.313
C 0.078 0.603 -2.853
H 1.572 -1.950 -2.220
C -2.444 0.244 3.021
H -0.163 3.550 -1.211

Rotational constants (GHz): 0.698, 0.236, 0.208

COc1[nH]cnc1S(N)(=O)=O, C4H7N3O3S

18
COc1[nH]cnc1S(N)(=O)=O C4H7N3O3S
C 1.492 -0.428 -1.958
H 1.910 1.665 -1.879
O -2.222 -0.417 0.784
H -1.722 -2.604 -0.579
N 0.731 -1.214 -1.249
S -0.975 -1.109 0.861
H -0.367 -3.138 0.235
H 2.106 -0.726 -2.789
H -1.387 1.799 1.203
C -0.349 2.082 1.357
O 0.360 2.081 0.110
N -1.230 -2.615 0.305
O -0.295 -1.229 2.109
C 0.557 0.898 -0.464
C 0.125 -0.400 -0.305
N 1.423 0.863 -1.521
H -0.281 3.100 1.723
H 0.122 1.394 2.057

Rotational constants (GHz): 1.462, 0.974, 0.665